Distorted molecules: computed positions (nm) and forces (kJ/mol/nm, ±9); atoms in the order of the SMILES, hydrogens last

CC(=O)OC1=C[C@H]1c1ccc(F)cc1

Energy above the relaxed shape: 597.2 kJ/mol

atom  x (nm)   y (nm)   z (nm)   Fx (kJ/mol/nm)  Fy (kJ/mol/nm)  Fz (kJ/mol/nm)
C1    0.0860   -0.4144  0.1131   -2085           8060            15909
C2    -0.0159  -0.3114  0.0938   -6496           -2923           859
O3    -0.1361  -0.3235  0.1322   3421            468             -70
O4    0.0132   -0.2246  0.0044   2544            2808            -2705
C5    -0.0728  -0.1301  -0.0435  -1367           -74             1881
C6    -0.1920  -0.0827  -0.0220  -1341           388             -1408
C7    -0.0939  0.0021   -0.1153  -418            -5078           -3073
C8    -0.0366  0.1204   -0.0751  4005            6399            1238
C9    0.0252   0.2148   -0.1809  -1952           -3027           4682
C10   0.0836   0.3289   -0.1447  -2066           -1803           8208
C11   0.0806   0.3625   0.0045   -2008           -6391           -2666
F12   0.1263   0.4705   0.0413   2273            5371            1327
C13   0.0350   0.2736   0.1080   1481            1464            -8238
C14   -0.0170  0.1597   0.0659   -4489           -5749           -2193
H15   0.1206   -0.4613  0.0491   5244            -7195           -10970
H16   0.1824   -0.3466  0.1688   -2256           -1878           -1741
H17   0.0597   -0.4824  0.2069   123             1321            -2195
H18   -0.3035  -0.0853  0.0011   2030            -51             -81
H19   -0.0825  -0.0192  -0.2336  -940            800             2422
H20   0.0254   0.1793   -0.2751  -176            -871            -3026
H21   0.1215   0.4003   -0.1961  2368            4052            -3744
H22   0.0329   0.2986   0.1986   129             2140            6844
H23   -0.0818  0.0859   0.1370   1975            1767            -1263

CC(=O)O[C@@H]1C=C[C@@H](Oc2ccccc2)C=C1

Energy above the relaxed shape: 53.0 kJ/mol

atom  x (nm)   y (nm)   z (nm)   Fx (kJ/mol/nm)  Fy (kJ/mol/nm)  Fz (kJ/mol/nm)
C1    0.1600   -0.5141  0.1985   302             -2398           -510
C2    0.1664   -0.3725  0.2298   -1363           453             -1037
O3    0.2389   -0.3235  0.3094   873             946             963
O4    0.0755   -0.3030  0.1535   671             -16             654
C5    0.0748   -0.1605  0.1771   -1102           814             -1434
C6    -0.0653  -0.1131  0.1331   1972            47              -491
C7    -0.0824  -0.0268  0.0322   800             420             167
C8    0.0342   0.0395   -0.0448  -946            -2038           -246
O9    0.0282   0.1785   -0.0392  162             930             200
C10   -0.0610  0.2474   -0.1174  10              -1777           -310
C11   -0.0568  0.3831   -0.1072  37              1119            628
C12   -0.1449  0.4618   -0.1791  779             920             119
C13   -0.2324  0.4040   -0.2680  -1033           295             -839
C14   -0.2376  0.2662   -0.2809  486             -832            371
C15   -0.1502  0.1856   -0.2052  -418            288             -183
C16   0.1669   -0.0062  0.0093   474             3998            -4178
C17   0.1858   -0.0916  0.1004   1218            -3663           3971
H18   0.2276   -0.5717  0.2646   -423            447             -302
H19   0.1930   -0.5328  0.0947   -157            232             402
H20   0.0587   -0.5567  0.2052   294             372             46
H21   0.0883   -0.1400  0.2816   70              -153            605
H22   -0.1453  -0.1592  0.1852   -729            -158            308
H23   -0.1808  0.0078   0.0072   -331            -1              -142
H24   0.0273   0.0053   -0.1523  143             314             839
H25   0.0121   0.4259   -0.0363  107             117             -14
H26   -0.1362  0.5712   -0.1700  -226            -620            -44
H27   -0.2984  0.4673   -0.3285  237             -304            292
H28   -0.3078  0.2161   -0.3471  117             279             49
H29   -0.1544  0.0775   -0.2127  -74             214             -83
H30   0.2542   0.0435   -0.0430  -978            -602            705
H31   0.2882   -0.1209  0.1356   -971            360             -507